Geometry (calculated, gas phase, Å, at the energy minimum)

**C=C/C=C(/C#N)C(=O)CC#N, C8H6N2O**

Rotational constants (GHz): 1.621, 0.700, 0.491

17
C8H6N2O
H 2.781 -0.157 0.639
H -4.067 1.425 -0.119
N 2.207 -0.058 -2.407
H 2.269 -1.759 0.175
C 0.652 -0.451 0.720
C -0.887 0.588 -0.999
C 1.347 0.007 -1.633
O -0.144 -0.473 1.627
H -2.027 0.447 0.853
H -0.979 0.922 -2.027
C 2.081 -0.955 0.890
C -3.175 1.288 -0.710
C 0.314 0.068 -0.640
H -3.209 1.594 -1.747
C 2.336 -1.430 2.244
N 2.564 -1.811 3.310
C -2.063 0.755 -0.179

**C=C/C=C(\C#N)C(=O)CC#N, C8H6N2O**

Rotational constants (GHz): 2.275, 0.579, 0.463

17
C8H6N2O
H 2.025 0.556 1.880
C -3.033 0.393 -2.263
H 0.901 -1.655 -0.014
H 2.865 -2.337 1.267
C 1.989 -0.422 1.415
N -0.119 2.598 1.066
H -2.586 1.179 -0.372
H -1.555 1.751 -1.658
N -3.809 0.040 -3.042
C 2.895 -1.359 1.728
C -0.007 0.206 0.083
H 3.678 -1.167 2.446
O -1.034 -1.295 -1.421
C -1.035 -0.196 -0.926
C -2.067 0.864 -1.279
C -0.055 1.524 0.634
C 0.945 -0.679 0.456

**O=C(O)C/N=C/B(O)O, C3H6BNO4**

Rotational constants (GHz): 4.750, 0.638, 0.610

15
C3H6BNO4
O 1.691 -3.011 -0.745
O -2.260 1.804 -0.331
C 1.144 -0.734 -0.549
H 0.833 1.078 1.198
C 0.004 1.022 0.482
H 1.919 -0.526 0.199
B -1.249 1.978 0.552
N 0.012 0.158 -0.459
C 0.708 -2.168 -0.363
O -0.340 -2.537 0.086
H -2.091 3.472 1.445
H 1.597 -0.645 -1.535
H -2.052 1.058 -0.906
H 1.369 -3.903 -0.565
O -1.284 2.954 1.492

**O=C(O)C/N=C\B(O)O, C3H6BNO4**

Rotational constants (GHz): 2.624, 1.221, 1.053

15
C3H6BNO4
H 0.233 -2.999 -1.363
O 0.029 -2.173 -1.819
N -1.310 0.955 -0.616
H 0.475 0.525 -1.670
H 2.416 0.546 1.004
C -0.848 1.257 0.539
O 1.660 0.810 0.475
C -0.245 -1.267 -0.865
C -0.508 0.093 -1.466
O -0.246 -1.535 0.308
H -1.520 1.886 1.127
H -1.016 -0.047 -2.416
B 0.517 0.820 1.215
H -0.242 0.555 2.997
O 0.605 0.574 2.551

**C=C/C=C/C=C\C=C\C(F)F, C9H10F2**

Rotational constants (GHz): 2.949, 0.283, 0.270

21
C9H10F2
H 0.330 0.276 0.950
H -2.016 2.207 1.279
H -2.076 1.079 -0.845
F 1.823 -4.133 -2.341
H 1.066 -1.076 -0.522
C -0.706 -0.329 -1.554
C -0.577 0.799 0.670
F 3.009 -2.537 -3.231
C -1.065 2.834 3.711
H 2.626 -2.652 -1.280
H 0.361 -2.102 -3.324
C 2.121 -2.807 -2.233
H -1.260 -0.427 -2.479
C 0.483 -1.146 -1.433
C -1.169 0.530 -0.619
H -1.970 3.376 3.472
H -0.609 3.023 4.671
C 0.898 -1.986 -2.391
H 0.374 1.430 3.106
C -0.534 1.962 2.844
C -1.108 1.676 1.547

**O=CC[C@@H](CCl)[N+](=O)[O-], C4H6ClNO3**

Rotational constants (GHz): 1.607, 1.122, 0.832

15
C4H6ClNO3
O 0.519 1.771 -2.099
Cl 2.257 0.682 0.880
O 0.884 -0.351 -2.341
C -0.159 0.386 -0.364
C -1.111 -1.372 1.138
O -1.754 -0.533 1.722
H -1.157 -2.430 1.445
H -1.162 0.802 -0.460
H 0.622 2.265 0.316
C 0.579 1.236 0.652
H 0.071 1.168 1.607
C -0.222 -1.089 -0.041
N 0.473 0.613 -1.720
H 0.771 -1.495 0.156
H -0.610 -1.652 -0.891